Calculated reaction thermochemistry (gas phase, 298.15 K, machine-learned potential, ±0.03 eV)

reaction	reaction enthalpy (eV)	Gibbs energy of reaction (eV)
CC(=O)OC=CC(F)C=O + O (water) = CC(=O)OCC(O)C(F)C=O	-0.512	0.017
CC(=O)OC=CC(F)C=O + C=CC=C (1,3-butadiene) = CC(=O)OC1CC=CCC1C(F)C=O	-1.936	-1.254
CC(=O)OC=CC(F)C=O + CO (methanol) = COC(O)C(F)C=COC(C)=O	-0.674	-0.099
CC(=O)OC=CC(F)C=O + O (water) = CC(=O)OC=CC(F)C(O)O	-0.441	0.075